**Calculated enthalpies of isomers (gas phase, 298.15 K, machine-learned potential, ±1 kJ/mol)**

C10H16N3OP:

{"isomer": "CN(C)c1cnc(P(C)C)c(/C=N/O)c1", "delta_h_relative_to_the_lowest_isomer_listed_kj_per_mol": 0}
{"isomer": "CN(C)c1cnc(P(C)C)c(/C=N\\O)c1", "delta_h_relative_to_the_lowest_isomer_listed_kj_per_mol": 10}

C6H9ClO2:

{"isomer": "O=C1CC[C@H](Cl)C[C@H]1O", "delta_h_relative_to_the_lowest_isomer_listed_kj_per_mol": 0}
{"isomer": "CC(C)(C)C(=O)C(=O)Cl", "delta_h_relative_to_the_lowest_isomer_listed_kj_per_mol": 32}
{"isomer": "CC(=O)[C@H]1CO[C@H](Cl)C1", "delta_h_relative_to_the_lowest_isomer_listed_kj_per_mol": 46}
{"isomer": "CC(=O)O[C@H]1CC[C@@H]1Cl", "delta_h_relative_to_the_lowest_isomer_listed_kj_per_mol": 50}
{"isomer": "O=C[C@H](/C=C\\Cl)CCO", "delta_h_relative_to_the_lowest_isomer_listed_kj_per_mol": 126}
{"isomer": "CC#CC(O)(O)CCCl", "delta_h_relative_to_the_lowest_isomer_listed_kj_per_mol": 169}

C2H3FO2:

{"isomer": "O[C@H]1O[C@H]1F", "delta_h_relative_to_the_lowest_isomer_listed_kj_per_mol": 0}
{"isomer": "F[C@H]1COO1", "delta_h_relative_to_the_lowest_isomer_listed_kj_per_mol": 238}
{"isomer": "[O-]/[O+]=C\\CF", "delta_h_relative_to_the_lowest_isomer_listed_kj_per_mol": 328}